Bond lengths and angles, computed (isolated molecules, atoms numbered as in the SMILES, hydrogens last)

COCCC(=O)Cc1ccc(C#N)cc1:

bond: length (Å)
- C1-O2: 1.411
- O2-C3: 1.412
- C3-C4: 1.516
- C4-C5: 1.516
- C5=O6: 1.211
- C5-C7: 1.517
- C7-C8: 1.507
- C8:C9: 1.394
- C9:C10: 1.388
- C10:C11: 1.395
- C11-C12: 1.434
- C12#N13: 1.158
- C11:C14: 1.397
- C14:C15: 1.386
- C15:C8: 1.397
- C1-H16: 1.086
- C1-H17: 1.093
- C1-H18: 1.094
- C3-H19: 1.095
- C3-H20: 1.095
- C4-H21: 1.089
- C4-H22: 1.090
- C7-H23: 1.090
- C7-H24: 1.088
- C9-H25: 1.082
- C10-H26: 1.080
- C14-H27: 1.080
- C15-H28: 1.082

angle: value (degrees)
- C1-O2-C3: 111.5
- O2-C3-C4: 107.8
- C3-C4-C5: 109.1
- C4-C5-O6: 121.0
- C4-C5-C7: 117.3
- O6-C5-C7: 121.8
- C5-C7-C8: 110.1
- C7-C8-C9: 121.3
- C7-C8-C15: 119.6
- C9-C8-C15: 119.0
- C8-C9-C10: 120.8
- C9-C10-C11: 119.6
- C10-C11-C12: 120.0
- C10-C11-C14: 120.1

CC(=O)OCc1cccc(-c2ccc(N)cc2)c1:

bond: length (Å)
- C1-C2: 1.499
- C2=O3: 1.205
- C2-O4: 1.346
- O4-C5: 1.445
- C5-C6: 1.500
- C6:C7: 1.394
- C7:C8: 1.389
- C8:C9: 1.390
- C9:C10: 1.398
- C10-C11: 1.477
- C11:C12: 1.397
- C12:C13: 1.387
- C13:C14: 1.396
- C14-N15: 1.397
- C14:C16: 1.396
- C16:C17: 1.387
- C10:C18: 1.398
- C18:C6: 1.391
- C17:C11: 1.398
- C1-H19: 1.087
- C1-H20: 1.088
- C1-H21: 1.084
- C5-H22: 1.086
- C5-H23: 1.087
- C7-H24: 1.082
- C8-H25: 1.081
- C9-H26: 1.082
- C12-H27: 1.082
- C13-H28: 1.083
- N15-H29: 1.006
- N15-H30: 1.006
- C16-H31: 1.082
- C17-H32: 1.082
- C18-H33: 1.081

angle: value (degrees)
- C1-C2-O3: 125.4
- C1-C2-O4: 110.7
- O3-C2-O4: 123.9
- C2-O4-C5: 115.7
- O4-C5-C6: 111.0
- C5-C6-C7: 120.0
- C5-C6-C18: 120.4
- C7-C6-C18: 119.6
- C6-C7-C8: 119.9
- C7-C8-C9: 120.2
- C8-C9-C10: 120.8
- C9-C10-C11: 121.1
- C9-C10-C18: 118.3
- C11-C10-C18: 120.6

CC[C@@H](S[C@@]1(F)C[C@@H]2CCC[C@H]2O1)C(N)=O:

bond: length (Å)
- C1-C2: 1.523
- C2-C3: 1.521
- C3-S4: 1.829
- S4-C5: 1.796
- C5-F6: 1.384
- C5-C7: 1.551
- C7-C8: 1.516
- C8-C9: 1.517
- C9-C10: 1.566
- C10-C11: 1.563
- C11-C12: 1.508
- C12-O13: 1.430
- C3-C14: 1.527
- C14-N15: 1.360
- C14=O16: 1.216
- O13-C5: 1.410
- C12-C8: 1.506
- C1-H17: 1.091
- C1-H18: 1.088
- C1-H19: 1.089
- C2-H20: 1.090
- C2-H21: 1.090
- C3-H22: 1.090
- C7-H23: 1.087
- C7-H24: 1.090
- C8-H25: 1.095
- C9-H26: 1.087
- C9-H27: 1.091
- C10-H28: 1.088
- C10-H29: 1.088
- C11-H30: 1.087
- C11-H31: 1.090
- C12-H32: 1.097
- N15-H33: 1.005
- N15-H34: 1.008

angle: value (degrees)
- C1-C2-C3: 111.7
- C2-C3-S4: 110.4
- C2-C3-C14: 112.0
- S4-C3-C14: 107.9
- C3-S4-C5: 100.2
- S4-C5-F6: 109.6
- S4-C5-C7: 110.9
- S4-C5-O13: 111.9
- F6-C5-C7: 109.4
- F6-C5-O13: 106.5
- C7-C5-O13: 108.4
- C5-C7-C8: 100.8
- C7-C8-C9: 129.2
- C7-C8-C12: 100.4

CC[C@@H](S[C@@]1(F)C[C@H]2CCC[C@@H]2O1)C(N)=O:

bond: length (Å)
- C1-C2: 1.523
- C2-C3: 1.521
- C3-S4: 1.828
- S4-C5: 1.802
- C5-F6: 1.375
- C5-C7: 1.547
- C7-C8: 1.516
- C8-C9: 1.517
- C9-C10: 1.566
- C10-C11: 1.563
- C11-C12: 1.508
- C12-O13: 1.428
- C3-C14: 1.526
- C14-N15: 1.360
- C14=O16: 1.216
- O13-C5: 1.414
- C12-C8: 1.505
- C1-H17: 1.088
- C1-H18: 1.089
- C1-H19: 1.091
- C2-H20: 1.090
- C2-H21: 1.090
- C3-H22: 1.091
- C7-H23: 1.086
- C7-H24: 1.091
- C8-H25: 1.095
- C9-H26: 1.087
- C9-H27: 1.091
- C10-H28: 1.088
- C10-H29: 1.088
- C11-H30: 1.087
- C11-H31: 1.090
- C12-H32: 1.099
- N15-H33: 1.005
- N15-H34: 1.008

angle: value (degrees)
- C1-C2-C3: 111.7
- C2-C3-S4: 110.5
- C2-C3-C14: 112.1
- S4-C3-C14: 108.2
- C3-S4-C5: 100.1
- S4-C5-F6: 109.6
- S4-C5-C7: 110.3
- S4-C5-O13: 113.2
- F6-C5-C7: 110.0
- F6-C5-O13: 105.2
- C7-C5-O13: 108.5
- C5-C7-C8: 100.3
- C7-C8-C9: 129.0
- C7-C8-C12: 100.0

CC[C@@H](S[C@@]1(F)C[C@H]2CCC[C@H]2O1)C(N)=O:

bond: length (Å)
- C1-C2: 1.523
- C2-C3: 1.521
- C3-S4: 1.829
- S4-C5: 1.792
- C5-F6: 1.396
- C5-C7: 1.514
- C7-C8: 1.536
- C8-C9: 1.537
- C9-C10: 1.529
- C10-C11: 1.528
- C11-C12: 1.520
- C12-O13: 1.448
- C3-C14: 1.527
- C14-N15: 1.360
- C14=O16: 1.216
- O13-C5: 1.384
- C12-C8: 1.552
- C1-H17: 1.088
- C1-H18: 1.091
- C1-H19: 1.089
- C2-H20: 1.090
- C2-H21: 1.090
- C3-H22: 1.091
- C7-H23: 1.086
- C7-H24: 1.090
- C8-H25: 1.087
- C9-H26: 1.091
- C9-H27: 1.089
- C10-H28: 1.092
- C10-H29: 1.088
- C11-H30: 1.088
- C11-H31: 1.092
- C12-H32: 1.088
- N15-H33: 1.008
- N15-H34: 1.005

angle: value (degrees)
- C1-C2-C3: 111.9
- C2-C3-S4: 110.3
- C2-C3-C14: 112.2
- S4-C3-C14: 108.2
- C3-S4-C5: 100.1
- S4-C5-F6: 109.8
- S4-C5-C7: 113.0
- S4-C5-O13: 112.2
- F6-C5-C7: 108.4
- F6-C5-O13: 107.2
- C7-C5-O13: 106.0
- C5-C7-C8: 103.1
- C7-C8-C9: 113.5
- C7-C8-C12: 103.9

COc1ccc(/C=C(\C)C(=O)O)cc1:

bond: length (Å)
- C1-O2: 1.415
- O2-C3: 1.356
- C3:C4: 1.392
- C4:C5: 1.391
- C5:C6: 1.395
- C6-C7: 1.463
- C7=C8: 1.347
- C8-C9: 1.499
- C8-C10: 1.482
- C10=O11: 1.208
- C10-O12: 1.353
- C6:C13: 1.404
- C13:C14: 1.382
- C14:C3: 1.397
- C1-H15: 1.084
- C1-H16: 1.091
- C1-H17: 1.091
- C4-H18: 1.079
- C5-H19: 1.082
- C7-H20: 1.082
- C9-H21: 1.087
- C9-H22: 1.087
- C9-H23: 1.091
- O12-H24: 0.964
- C13-H25: 1.079
- C14-H26: 1.080

angle: value (degrees)
- C1-O2-C3: 117.0
- O2-C3-C4: 124.5
- O2-C3-C14: 115.8
- C4-C3-C14: 119.7
- C3-C4-C5: 119.3
- C4-C5-C6: 122.0
- C5-C6-C7: 118.4
- C5-C6-C13: 117.6
- C7-C6-C13: 124.0
- C6-C7-C8: 128.2
- C7-C8-C9: 126.3
- C7-C8-C10: 118.9
- C9-C8-C10: 114.7
- C8-C10-O11: 124.0